Computed conformers (gas phase, atoms numbered as in the SMILES, hydrogens last, machine-learned potential, ±0.1 kcal/mol)

OC[C@@H](Nc1cccc2ccc(Cl)nc12)[C@H]1C[C@H]2CCCC[C@H]2C1:

conformer: shape | ΔE (kcal/mol)
- 1: H25-O1-C2-C3 -45°; O1-C2-C3-N4 60°; C2-C3-N4-C5 -163°; C3-N4-C5-C6 35°; C2-C3-C16-C17 -62°; C17 on C18 axial; C24 on C23 equatorial; hydrogen bond N4-H···N14 2.16 Å | 0.00
- 2: H25-O1-C2-C3 84°; O1-C2-C3-N4 -53°; C2-C3-N4-C5 -163°; C3-N4-C5-C6 28°; C2-C3-C16-C17 -66°; C17 on C18 axial; C24 on C23 equatorial | 1.74
- 3: H25-O1-C2-C3 -178°; O1-C2-C3-N4 176°; C2-C3-N4-C5 -102°; C3-N4-C5-C6 26°; C2-C3-C16-C17 178° | 3.38
- 4: H25-O1-C2-C3 -75°; O1-C2-C3-N4 -81°; C2-C3-N4-C5 92°; C3-N4-C5-C6 -42°; C2-C3-C16-C17 56°; C17 on C18 axial; C24 on C23 equatorial; hydrogen bond N4-H···N14 2.12 Å | 3.64
- 5: H25-O1-C2-C3 42°; O1-C2-C3-N4 -46°; C2-C3-N4-C5 -92°; C3-N4-C5-C6 21°; C2-C3-C16-C17 -52° | 3.95

OC/C(O)=C(/Cl)c1nnno1:

- 1: H12-O1-C2-C3 81°; O1-C2-C3-O4 109°; C2-C3-O4-H15 -180°; C3-C5-C7-N8 13°; hydrogen bond O1-H···N8 2.05 Å | 0.00
- 2: H12-O1-C2-C3 -116°; O1-C2-C3-O4 -3°; C2-C3-O4-H15 1°; C3-C5-C7-N8 0°; hydrogen bond O4-H···O1 1.86 Å | 1.68
- 3: H12-O1-C2-C3 -149°; O1-C2-C3-O4 5°; C2-C3-O4-H15 -1°; C3-C5-C7-N8 -3°; hydrogen bond O4-H···O1 1.84 Å | 1.68
- 4: H12-O1-C2-C3 56°; O1-C2-C3-O4 -47°; C2-C3-O4-H15 179°; C3-C5-C7-N8 14° | 2.52
- 5: H12-O1-C2-C3 -163°; O1-C2-C3-O4 4°; C2-C3-O4-H15 0°; C3-C5-C7-N8 180°; hydrogen bond O4-H···O1 1.84 Å | 4.11

OC[C@@H](O)CC1CNCCNC1:

- 1: H13-O1-C2-C3 -50°; O1-C2-C3-O4 60°; C2-C3-O4-H17 -164°; C2-C3-C5-C6 -179°; C3-C5-C6-C7 -70° | 0.00
- 2: H13-O1-C2-C3 -168°; O1-C2-C3-O4 55°; C2-C3-O4-H17 -45°; C2-C3-C5-C6 164°; C3-C5-C6-C7 -171°; hydrogen bond O4-H···O1 2.18 Å | 0.12
- 3: H13-O1-C2-C3 77°; O1-C2-C3-O4 52°; C2-C3-O4-H17 -40°; C2-C3-C5-C6 165°; C3-C5-C6-C7 -171°; hydrogen bond O4-H···O1 2.19 Å; hydrogen bond N11-H···O4 2.21 Å | 0.16
- 4: H13-O1-C2-C3 165°; O1-C2-C3-O4 -58°; C2-C3-O4-H17 47°; C2-C3-C5-C6 -176°; C3-C5-C6-C7 170°; hydrogen bond O4-H···O1 2.24 Å | 1.79
- 5: H13-O1-C2-C3 166°; O1-C2-C3-O4 -59°; C2-C3-O4-H17 49°; C2-C3-C5-C6 -177°; C3-C5-C6-C7 177°; hydrogen bond O4-H···O1 2.26 Å | 1.93

OC[C@@H](O)Oc1ccnnn1:

- 1: H12-O1-C2-C3 -56°; O1-C2-C3-O4 62°; C2-C3-O4-H16 -168°; C2-C3-O5-C6 176°; C3-O5-C6-C7 -176°; hydrogen bond O4-H···N11 2.17 Å | 0.00
- 2: H12-O1-C2-C3 63°; O1-C2-C3-O4 -180°; C2-C3-O4-H16 -170°; C2-C3-O5-C6 175°; C3-O5-C6-C7 -176°; hydrogen bond O4-H···N11 2.16 Å | 0.47
- 3: H12-O1-C2-C3 177°; O1-C2-C3-O4 173°; C2-C3-O4-H16 -170°; C2-C3-O5-C6 173°; C3-O5-C6-C7 -173°; hydrogen bond O4-H···N11 2.15 Å | 2.10
- 4: H12-O1-C2-C3 -78°; O1-C2-C3-O4 176°; C2-C3-O4-H16 -171°; C2-C3-O5-C6 174°; C3-O5-C6-C7 -174°; hydrogen bond O4-H···N11 2.14 Å | 2.27
- 5: H12-O1-C2-C3 -161°; O1-C2-C3-O4 75°; C2-C3-O4-H16 -167°; C2-C3-O5-C6 175°; C3-O5-C6-C7 -178°; hydrogen bond O4-H···N11 2.19 Å | 3.17

OC[C@@](OC(F)(F)F)(c1nsc(/C=N/O)n1)C(F)(F)F:

- 1: H21-O1-C2-C3 67°; O1-C2-C3-O4 167°; C2-C3-O4-C5 53°; C3-O4-C5-F6 -79°; C2-C3-C9-N10 15°; hydrogen bond O1-H···N10 2.16 Å | 0.00
- 2: H21-O1-C2-C3 -71°; O1-C2-C3-O4 59°; C2-C3-O4-C5 48°; C3-O4-C5-F6 -80°; C2-C3-C9-N10 -151° | 1.60
- 3: H21-O1-C2-C3 -70°; O1-C2-C3-O4 -164°; C2-C3-O4-C5 179°; C3-O4-C5-F6 85°; C2-C3-C9-N10 113° | 2.05
- 4: H21-O1-C2-C3 67°; O1-C2-C3-O4 47°; C2-C3-O4-C5 55°; C3-O4-C5-F6 161°; C2-C3-C9-N10 14° | 2.17
- 5: H21-O1-C2-C3 -72°; O1-C2-C3-O4 -78°; C2-C3-O4-C5 54°; C3-O4-C5-F6 166°; C2-C3-C9-N10 -169°; hydrogen bond O1-H···N16 2.10 Å | 3.22

OC[C@@H](OC(F)(F)F)[C@@H](c1cccnc1)c1cnncn1:

- 1: H22-O1-C2-C3 175°; O1-C2-C3-O4 -67°; C2-C3-O4-C5 -98°; C3-O4-C5-F6 -63°; C2-C3-C9-C10 54° | 0.00
- 2: H22-O1-C2-C3 -64°; O1-C2-C3-O4 67°; C2-C3-O4-C5 -136°; C3-O4-C5-F6 -56°; C2-C3-C9-C10 -45° | 1.59
- 3: H22-O1-C2-C3 67°; O1-C2-C3-O4 -61°; C2-C3-O4-C5 -93°; C3-O4-C5-F6 -59°; C2-C3-C9-C10 62° | 1.70